Calculated positions (Å), displacements from the relaxed shape (Å), forces (eV/Å, ±0.009) and work on the way back, half of force times distance (eV), distorted molecules. Atoms in the order of the SMILES, hydrogens last

O=[N+]([O-])/C=C/C=C/C=C/CF

atom  x (Å)  y (Å)  z (Å)  dx (Å)  dy (Å)  dz (Å)  Fx (eV/Å)  Fy (eV/Å)  Fz (eV/Å)  work (eV)
O1    -4.56  -1.67  0.26   -0.08   0.00    0.03    0.77       -6.67      -4.32      0.10
N2    -4.25  -0.75  0.82   0.17    -0.15   0.00    -6.69      8.91       6.83       1.24
O3    -5.34  -0.04  1.44   0.03    0.01    0.07    3.79       -1.46      -1.36      0.00
C4    -3.08  0.02   1.02   0.08    -0.09   0.13    -4.29      4.17       2.92       0.17
C5    -2.10  -0.38  0.34   -0.03   0.02    0.03    5.33       -3.23      -2.14      0.14
C6    -0.80  0.22   0.42   -0.02   -0.03   0.07    -1.26      2.85       0.20       0.02
C7    0.24   -0.14  -0.29  -0.07   0.13    -0.05   0.56       -5.68      -1.75      0.35
C8    1.55   0.21   -0.19  -0.06   -0.15   0.03    6.16       6.55       1.23       0.66
C9    2.76   -0.19  -0.76  0.07    -0.02   0.04    -4.66      -0.47      0.45       0.15
C10   4.04   0.38   -0.85  0.00    -0.08   -0.05   2.10       2.78       2.55       0.17
F11   3.97   1.60   -0.10  -0.05   -0.07   0.03    0.57       -0.06      -0.74      0.02
H12   -3.31  1.09   1.61   -0.08   0.05    0.18    0.80       -3.51      -1.64      0.27
H13   -2.16  -1.41  -0.11  0.00    -0.06   0.09    -0.08      1.30       0.11       0.03
H14   -0.71  1.22   0.86   0.00    0.02    0.00    -0.26      -0.44      0.49       0.00
H15   0.25   -1.13  -0.81  0.02    0.10    -0.06   -1.01      0.58       0.00       -0.02
H16   1.76   1.29   0.34   0.06    -0.02   0.05    -0.74      -2.45      -0.93      0.02
H17   2.74   -1.08  -1.26  0.12    0.04    0.05    -0.32      -2.70      -1.55      0.11
H18   4.80   -0.17  -0.29  0.03    0.02    0.01    -0.10      -0.47      -0.12      0.01
H19   4.50   0.60   -1.81  0.12    -0.05   0.00    -0.68      0.00       -0.22      0.04

Sum of the work: 3.49 eV. Energy above the relaxed shape: 3.86 eV

CP(C)CSC(=O)CC=O

atom  x (Å)  y (Å)  z (Å)  dx (Å)  dy (Å)  dz (Å)  Fx (eV/Å)  Fy (eV/Å)  Fz (eV/Å)  work (eV)
C1    -1.18  -1.52  1.09   -0.05   0.08    -0.08   0.78       1.22       4.20       0.14
P2    0.50   -1.28  2.21   0.12    0.03    0.06    -2.59      -0.90      -1.88      0.23
C3    1.54   -2.52  1.32   0.02    -0.03   0.00    2.17       6.94       -0.46      0.08
C4    0.95   0.28   1.41   -0.02   -0.01   -0.03   -0.15      0.67       -0.46      -0.01
S5    1.18   0.46   -0.42  0.06    0.04    -0.06   -0.71      -0.23      0.79       0.05
C6    -0.39  1.20   -0.82  0.02    -0.01   -0.08   -0.42      0.05       7.14       0.29
O7    -1.15  1.53   0.17   0.08    -0.02   0.08    1.83       -0.85      -4.54      0.10
C8    -0.52  1.48   -2.21  0.08    0.00    0.00    -5.33      2.10       -0.52      0.21
C9    -0.80  2.94   -2.38  -0.01   -0.02   0.07    5.63       3.49       -6.90      0.30
O10   -0.11  3.58   -3.48  0.13    0.02    -0.14   -4.46      -3.52      6.54       0.78
H11   -0.85  -1.42  0.08   0.08    0.15    -0.02   -0.27      -0.09      -0.68      0.01
H12   -1.45  -2.49  1.49   0.08    0.09    0.06    -0.49      -0.13      -0.81      0.05
H13   -1.89  -0.71  1.53   -0.01   0.14    0.11    1.11       -1.40      -1.29      0.17
H14   1.28   -3.42  1.45   0.07    0.08    -0.12   -2.18      -6.82      1.60       0.45
H15   2.54   -2.36  1.72   0.01    -0.02   0.03    0.27       -0.19      -0.15      0.00
H16   1.55   -2.38  0.26   0.04    -0.01   0.03    0.05       0.51       -0.76      0.01
H17   0.24   1.07   1.77   -0.06   -0.01   0.02    0.62       -0.55      -0.50      0.02
H18   1.91   0.45   1.81   -0.05   -0.05   -0.03   1.25       0.80       0.29       0.06
H19   -1.57  1.09   -2.49  -0.04   0.11    0.02    1.43       -0.24      -0.02      0.04
H20   0.24   1.19   -2.81  0.02    0.08    0.01    1.86       -0.99      -1.67      0.03
H21   -1.34  3.55   -1.67  0.13    0.08    0.08    -0.40      0.11       0.08       0.02

Sum of the work: 3.04 eV. Energy above the relaxed shape: 3.44 eV